**Computed conformers (gas phase, atoms numbered as in the SMILES, hydrogens last, from a machine-learned potential, ±0.1 kcal/mol)**

COCCC(=O)[C@@H](O)Br:

conformer: shape, ΔE (kcal/mol)
- 1: C1-O2-C3-C4 -179°; O2-C3-C4-C5 60°; C3-C4-C5-O6 78°; C4-C5-C7-O8 165°; C5-C7-O8-H18 21°; hydrogen bond O8-H···O6 2.05 Å, 0.00
- 2: C1-O2-C3-C4 -180°; O2-C3-C4-C5 -55°; C3-C4-C5-O6 150°; C4-C5-C7-O8 171°; C5-C7-O8-H18 20°; hydrogen bond O8-H···O6 2.01 Å, 0.60
- 3: C1-O2-C3-C4 -170°; O2-C3-C4-C5 77°; C3-C4-C5-O6 127°; C4-C5-C7-O8 -29°; C5-C7-O8-H18 57°; hydrogen bond O8-H···O2 1.75 Å, 1.06
- 4: C1-O2-C3-C4 180°; O2-C3-C4-C5 177°; C3-C4-C5-O6 -14°; C4-C5-C7-O8 161°; C5-C7-O8-H18 24°; hydrogen bond O8-H···O6 2.05 Å, 1.45
- 5: C1-O2-C3-C4 -73°; O2-C3-C4-C5 -49°; C3-C4-C5-O6 145°; C4-C5-C7-O8 172°; C5-C7-O8-H18 19°; hydrogen bond O8-H···O6 2.01 Å, 1.66

COCCC(=O)[C@@H](O)C(N)=O:

- 1: C1-O2-C3-C4 178°; O2-C3-C4-C5 -52°; C3-C4-C5-O6 132°; C4-C5-C7-O8 176°; C5-C7-O8-H20 1°; hydrogen bond O8-H···O6 1.92 Å, 0.00
- 2: C1-O2-C3-C4 173°; O2-C3-C4-C5 -48°; C3-C4-C5-O6 117°; C4-C5-C7-O8 -21°; C5-C7-O8-H20 126°; hydrogen bond O8-H···O11 1.95 Å; hydrogen bond N10-H···O6 2.25 Å, 0.34
- 3: C1-O2-C3-C4 -69°; O2-C3-C4-C5 -46°; C3-C4-C5-O6 125°; C4-C5-C7-O8 178°; C5-C7-O8-H20 -1°; hydrogen bond O8-H···O6 1.92 Å, 0.67
- 4: C1-O2-C3-C4 -175°; O2-C3-C4-C5 55°; C3-C4-C5-O6 80°; C4-C5-C7-O8 -14°; C5-C7-O8-H20 122°; hydrogen bond O8-H···O11 1.95 Å; hydrogen bond N10-H···O6 2.14 Å, 1.28
- 5: C1-O2-C3-C4 -173°; O2-C3-C4-C5 73°; C3-C4-C5-O6 15°; C4-C5-C7-O8 -9°; C5-C7-O8-H20 127°; hydrogen bond O8-H···O11 1.94 Å; hydrogen bond N10-H···O6 2.14 Å, 1.37

COCCC(=O)[C@@H](O)CN:

- 1: C1-O2-C3-C4 175°; O2-C3-C4-C5 -66°; C3-C4-C5-O6 -53°; C4-C5-C7-O8 169°; C5-C7-O8-H19 10°; hydrogen bond O8-H···O6 2.01 Å, 0.00
- 2: C1-O2-C3-C4 -70°; O2-C3-C4-C5 86°; C3-C4-C5-O6 26°; C4-C5-C7-O8 -175°; C5-C7-O8-H19 -6°; hydrogen bond O8-H···O6 1.97 Å, 0.24
- 3: C1-O2-C3-C4 180°; O2-C3-C4-C5 -179°; C3-C4-C5-O6 10°; C4-C5-C7-O8 -179°; C5-C7-O8-H19 -4°; hydrogen bond O8-H···O6 1.99 Å, 0.35
- 4: C1-O2-C3-C4 178°; O2-C3-C4-C5 -61°; C3-C4-C5-O6 -87°; C4-C5-C7-O8 -6°; C5-C7-O8-H19 -54°; hydrogen bond O8-H···O2 1.92 Å, 0.42
- 5: C1-O2-C3-C4 -66°; O2-C3-C4-C5 -46°; C3-C4-C5-O6 111°; C4-C5-C7-O8 -14°; C5-C7-O8-H19 157°; hydrogen bond O8-H···N10 2.11 Å, 0.70